Distorted molecules, computed positions (Å) and forces (eV/Å, ±0.009). Atoms in the order of the SMILES, hydrogens last

**Cc1ccc(COCOCS)cc1**

Energy above the relaxed shape: 9.222 eV

atom x y z Fx Fy Fz
C1 1.179 -0.885 4.320 -3.263 -0.296 -1.505
C2 0.381 -0.318 2.953 -0.710 -12.166 8.882
C3 -0.549 -1.334 2.486 1.464 5.510 -2.161
C4 -1.011 -0.878 1.254 -6.736 -6.728 0.018
C5 -0.683 0.227 0.572 -3.041 0.709 -4.498
C6 -1.229 0.759 -0.786 -8.948 0.693 3.175
O7 -1.651 -0.158 -1.729 7.101 -1.917 -0.901
C8 -0.018 -0.440 -2.027 0.599 -3.991 -3.184
O9 0.498 0.693 -2.626 0.400 -1.148 -0.431
C10 0.026 0.825 -3.941 -5.127 6.732 1.009
S11 0.306 -0.222 -5.249 1.748 -0.999 -0.914
C12 0.087 1.026 1.189 6.137 4.833 0.098
C13 0.858 0.571 2.270 4.274 11.634 -3.140
H14 0.311 -1.256 5.078 2.455 0.429 -1.785
H15 1.968 -1.606 3.984 -1.104 0.275 0.622
H16 1.640 -0.039 4.723 0.814 1.148 0.959
H17 -0.756 -2.098 3.153 -1.030 -1.525 0.397
H18 -2.075 -1.402 0.831 3.185 0.833 0.766
H19 -1.007 1.756 -1.158 1.032 -0.331 0.315
H20 -2.648 0.947 -0.680 3.141 0.795 1.293
H21 0.779 -0.692 -1.199 -2.631 0.518 -0.774
H22 0.032 -1.396 -2.833 -0.429 2.464 2.152
H23 -1.280 1.011 -3.782 3.539 -1.163 -0.796
H24 0.219 1.994 -4.248 0.152 -2.950 0.759
H25 1.627 0.170 -5.389 -0.951 -0.488 -0.132
H26 0.411 1.937 0.638 -0.198 -0.433 0.756
H27 1.668 1.393 2.691 -1.875 -2.440 -0.979

**CC/C=C/OCOc1ccccc1**

Energy above the relaxed shape: 5.185 eV

atom x y z Fx Fy Fz
C1 0.114 3.347 -2.144 -5.108 -0.403 0.840
C2 -0.122 3.607 -0.594 1.110 -0.947 -3.651
C3 -0.443 2.386 0.064 4.276 -3.033 6.061
C4 0.501 1.907 1.184 -8.481 0.797 -7.106
O5 0.292 0.766 1.811 0.723 -0.114 1.656
C6 -0.936 0.216 1.785 2.769 -6.007 -1.113
O7 -1.056 -0.699 0.572 -4.077 6.557 0.812
C8 -0.409 -1.757 0.439 3.078 -3.881 -1.177
C9 0.701 -2.121 1.149 -0.828 6.348 4.781
C10 1.272 -3.277 0.931 4.457 -3.165 1.309
C11 0.999 -4.007 -0.094 -4.092 -5.179 -7.211
C12 -0.232 -3.655 -0.975 7.006 -6.643 -0.030
C13 -0.768 -2.564 -0.715 -3.797 7.189 2.372
H14 -0.950 2.818 -2.587 2.960 1.502 1.074
H15 0.230 4.302 -2.606 0.330 0.337 -0.677
H16 0.861 2.660 -2.279 1.980 -1.396 -0.642
H17 0.694 4.180 -0.272 1.359 0.302 1.050
H18 -0.898 4.250 -0.649 -2.800 2.157 0.404
H19 -1.275 1.762 -0.219 -0.112 0.055 -0.084
H20 1.322 2.426 1.323 4.026 2.062 1.222
H21 -0.940 -0.574 2.527 -0.007 0.359 0.755
H22 -1.780 0.768 1.849 -2.229 2.324 -0.468
H23 1.161 -1.384 2.051 -1.524 -2.138 -2.623
H24 2.131 -3.701 1.418 0.315 0.737 0.995
H25 1.470 -5.011 -0.487 -0.503 2.192 1.523
H26 -0.382 -4.216 -1.892 -0.201 -0.057 0.285
H27 -1.512 -2.095 -1.320 -0.628 0.047 -0.354